**Electron affinities of radicals, calculated (gas phase, 298.15 K, machine-learned potential, ±0.4 kcal/mol)**

| radical | anion | electron affinity (kcal/mol) |
| --- | --- | --- |
| C=CS(=O)(=O)[CH]C | C=CS(=O)(=O)[CH-]C | 47.3 |